Distorted molecules, calculated positions (bohr) and forces (hartree/bohr, ±0.00018). Atoms in the order of the SMILES, hydrogens last

## C=C[C@@H](OC(=O)COC(F)(F)F)B(O)O

Energy above the relaxed shape: 0.0553 hartree

atom  x (bohr)  y (bohr)  z (bohr)  Fx (hartree/bohr)  Fy (hartree/bohr)  Fz (hartree/bohr)
C1    1.812     1.492     6.206     0.0001             -0.0002            0.0003
C2    0.526     0.573     4.247     -0.0003            -0.0007            0.0000
C3    0.452     1.820     1.720     0.0001             0.0006             0.0003
O4    1.171     -0.102    -0.118    0.0013             -0.0003            -0.0021
C5    0.808     0.597     -2.485    -0.0016            0.0003             0.0039
O6    0.024     2.641     -3.135    0.0009             -0.0014            -0.0015
C7    1.534     -1.381    -4.419    -0.0016            0.0067             -0.0037
O8    2.174     -3.771    -3.377    -0.0285            -0.0066            0.0125
C9    0.252     -5.418    -3.222    -0.0188            0.0076             0.0127
F10   -2.357    -4.180    -1.676    0.0783             -0.0372            -0.0486
F11   1.045     -7.428    -1.988    -0.0196            0.0192             0.0002
F12   -0.552    -6.153    -5.507    -0.0104            0.0123             0.0250
B13   -2.306    2.896     1.127     -0.0027            -0.0021            -0.0003
O14   -2.949    5.363     1.452     0.0004             0.0009             0.0001
O15   -4.123    1.181     0.548     0.0018             0.0017             0.0007
H16   1.732     0.598     8.039     0.0000             0.0002             -0.0003
H17   2.975     3.164     6.023     0.0001             0.0002             0.0000
H18   -0.623    -1.110    4.445     0.0001             0.0003             -0.0003
H19   1.868     3.321     1.632     0.0000             -0.0002            0.0000
H20   3.208     -0.711    -5.403    0.0005             -0.0007            0.0003
H21   0.000     -1.529    -5.782    0.0000             -0.0006            0.0009
H22   -1.544    6.457     1.760     0.0000             0.0000             0.0000
H23   -5.731    1.965     0.259     -0.0004            0.0000             -0.0001

Bond to hydrogen, length, relaxed length, force on H away from its neighbour:
C1–H16 2.041 2.041 -0.0004
C1–H17 2.045 2.045 0.0002
C2–H18 2.047 2.047 -0.0003
C3–H19 2.065 2.065 -0.0001
C7–H20 2.054 2.054 0.0000
C7–H21 2.057 2.057 -0.0006
O14–H22 1.807 1.807 0.0000
O15–H23 1.812 1.812 0.0004

## C=C(CO/C=C\Br)c1ccc(OC)cc1

Energy above the relaxed shape: 0.1512 hartree

atom  x (bohr)  y (bohr)  z (bohr)  Fx (hartree/bohr)  Fy (hartree/bohr)  Fz (hartree/bohr)
C1    2.492     4.354     3.573     -0.0413            -0.0372            -0.0821
C2    1.223     3.105     0.803     0.1093             0.1365             0.2661
C3    0.555     5.189     -0.543    -0.0280            0.0284             -0.0847
O4    -1.894    4.559     -1.480    -0.0273            0.0136             -0.0220
C5    -3.736    4.534     0.282     0.0007             0.0016             0.0000
C6    -6.118    3.929     -0.248    -0.0004            -0.0003            0.0003
Br7   -7.164    3.019     -3.509    0.0000             -0.0002            -0.0001
C8    1.395     0.658     0.908     -0.0156            -0.1078            -0.0575
C9    1.453     -1.123    2.870     0.0022             -0.0011            0.0130
C10   1.372     -3.684    2.384     0.0023             0.0066             0.0009
C11   1.208     -4.555    -0.103    -0.0002            -0.0033            -0.0033
O12   1.120     -7.102    -0.390    -0.0001            0.0016             0.0008
C13   0.846     -8.029    -2.884    -0.0001            -0.0006            -0.0004
C14   1.113     -2.828    -2.079    0.0013             0.0023             -0.0051
C15   1.194     -0.248    -1.556    -0.0017            -0.0414            -0.0160
H16   2.476     6.369     3.907     -0.0032            0.0014             -0.0038
H17   3.361     3.178     4.996     0.0017             -0.0036            -0.0032
H18   1.763     5.157     -2.208    -0.0024            0.0126             -0.0123
H19   0.546     7.112     0.208     0.0052             -0.0102            0.0110
H20   -3.206    5.025     2.200     0.0001             -0.0001            -0.0003
H21   -7.568    3.926     1.177     0.0002             0.0000             -0.0002
H22   1.518     -0.489    4.812     -0.0016            0.0004             -0.0006
H23   1.399     -5.052    3.902     0.0000             0.0012             -0.0002
H24   2.445     -7.478    -4.064    0.0000             0.0001             0.0001
H25   0.786     -10.071   -2.722    0.0001             0.0000             0.0000
H26   -0.904    -7.353    -3.737    0.0000             0.0001             -0.0001
H27   0.955     -3.442    -4.016    0.0001             -0.0010            -0.0002
H28   1.080     1.055     -3.121    -0.0011            0.0003             -0.0002

Bond to hydrogen, length, relaxed length, force on H away from its neighbour:
C1–H16 2.043 2.043 0.0008
C1–H17 2.040 2.040 0.0006
C3–H18 2.057 2.057 0.0083
C3–H19 2.064 2.064 -0.0055
C5–H20 2.050 2.050 -0.0003
C6–H21 2.033 2.033 -0.0003
C9–H22 2.044 2.044 -0.0005
C10–H23 2.044 2.044 -0.0010
C13–H24 2.062 2.062 0.0000
C13–H25 2.049 2.049 0.0000
C13–H26 2.061 2.061 0.0001
C14–H27 2.038 2.038 0.0005
C15–H28 2.040 2.040 0.0004